Conformers of CS[P@@H]C[C@H]1CO1, computed (gas phase, atoms numbered as in the SMILES, hydrogens last, from a machine-learned potential, ±0.1 kcal/mol)

conformer: shape | ΔE (kcal/mol)
1: C1-S2-P3-C4 116°; S2-P3-C4-C5 54°; P3-C4-C5-C6 93° | 0.00
2: C1-S2-P3-C4 -55°; S2-P3-C4-C5 -77°; P3-C4-C5-C6 94° | 0.37
3: C1-S2-P3-C4 107°; S2-P3-C4-C5 -64°; P3-C4-C5-C6 -134° | 0.56
4: C1-S2-P3-C4 -58°; S2-P3-C4-C5 168°; P3-C4-C5-C6 -144° | 0.88
5: C1-S2-P3-C4 110°; S2-P3-C4-C5 169°; P3-C4-C5-C6 -143° | 0.96